**Computed reaction energies (isolated molecules, 298.15 K, ±4 kJ/mol)**

{"reaction": "Sc1cccc(CCCc2ccccc2)c1 + ClCl = Sc1cccc(C(Cl)CCc2ccccc2)c1 + Cl", "type": "chlorination of a saturated carbon", "delta_h_kj_per_mol": -127, "gibbs_energy_of_reaction_kj_per_mol": -124, "log10_k": 21.8}
{"reaction": "c1cc(CCC2CC2)cc(C2CC2)c1 + O[N+](=O)[O-] = O=[N+]([O-])c1ccc(C2CC2)cc1CCC1CC1 + O", "type": "nitration of the aromatic ring with nitric acid", "delta_h_kj_per_mol": -118, "gibbs_energy_of_reaction_kj_per_mol": -111, "log10_k": 19.4}